# Conformers, calculated (gas phase, atoms numbered as in the SMILES, hydrogens last, ±0.1 kcal/mol)

## C[C@H]1CCC=C1C1CCC1

conformer,shape,energy above the lowest (kcal/mol)
1,C5-C6-C7-C8 -115°,0.00
2,C5-C6-C7-C8 -2°,0.22
3,C5-C6-C7-C8 -106°,0.95
4,C5-C6-C7-C8 -4°,1.36
5,C5-C6-C7-C8 -133°,1.68

## C[C@H]1CCC=C1C=O

conformer,shape,energy above the lowest (kcal/mol)
1,C5-C6-C7-O8 178°,0.00
2,C5-C6-C7-O8 -2°,3.09

## C[C@H]1CCC=C1N(C)C

conformer,shape,energy above the lowest (kcal/mol)
1,C5-C6-N7-C8 -8°,0.00
2,C5-C6-N7-C8 -130°,0.48
3,C5-C6-N7-C8 -8°,3.56

## C[C@H]1CCC=C1c1ccco1

conformer,shape,energy above the lowest (kcal/mol)
1,C5-C6-C7-C8 -179°,0.00
2,C5-C6-C7-C8 1°,1.26

## CCC1=CCC[C@H]1C(=O)O

conformer,shape,energy above the lowest (kcal/mol)
1,C1-C2-C3-C4 4°; C6-C7-C8-O9 15°; C7-C8-O10-H22 -178°,0.00
2,C1-C2-C3-C4 121°; C6-C7-C8-O9 17°; C7-C8-O10-H22 -178°,0.12
3,C1-C2-C3-C4 2°; C6-C7-C8-O9 94°; C7-C8-O10-H22 177°,0.68
4,C1-C2-C3-C4 -114°; C6-C7-C8-O9 -123°; C7-C8-O10-H22 -179°,1.07
5,C1-C2-C3-C4 121°; C6-C7-C8-O9 97°; C7-C8-O10-H22 178°,1.15

## CCC1=CCC[C@H]1CN

conformer,shape,energy above the lowest (kcal/mol)
1,C1-C2-C3-C4 120°; C6-C7-C8-N9 55°; C7-C8-N9-H23 61°,0.00
2,C1-C2-C3-C4 0°; C6-C7-C8-N9 58°; C7-C8-N9-H23 60°,0.32
3,C1-C2-C3-C4 4°; C6-C7-C8-N9 -61°; C7-C8-N9-H23 59°,0.49
4,C1-C2-C3-C4 -89°; C6-C7-C8-N9 60°; C7-C8-N9-H23 -66°,1.20
5,C1-C2-C3-C4 1°; C6-C7-C8-N9 -162°; C7-C8-N9-H23 -70°,1.30